Electron affinities of radicals (computed, isolated molecules, 298.15 K, machine-learned potential, ±0.02 eV)

{"radical": "CN(C)C1CCN([O])C1", "anion": "CN(C)C1CCN([O-])C1", "electron_affinity_ev": 0.526}